Distorted molecules, calculated positions (Å) and forces (eV/Å, ±0.009). Atoms in the order of the SMILES, hydrogens last

CC(=O)CC(=O)/N=C\C(C)(C)C:

Energy above the relaxed shape: 0.50 eV

27
positions, forces
C 2.85 -2.06 0.06 -0.02 -0.05 0.01
C 1.49 -1.86 -0.53 -0.18 0.16 0.23
O 1.31 -1.22 -1.55 0.00 -0.01 -0.05
C 0.31 -2.46 0.20 -0.59 -0.05 0.43
C -0.47 -1.51 1.19 9.37 2.96 -5.52
O -1.41 -1.80 1.72 -7.87 -2.36 4.64
N 0.32 -0.33 1.40 -0.73 -0.53 0.50
C 0.15 0.84 0.94 -0.07 -0.15 -0.05
C -0.83 1.38 -0.07 -0.03 0.06 0.05
C -1.68 2.43 0.66 -0.02 0.02 -0.04
C -1.73 0.33 -0.70 0.02 0.01 -0.02
C 0.01 2.07 -1.16 0.00 -0.02 0.01
H 2.84 -1.75 1.11 -0.01 0.01 -0.01
H 3.09 -3.13 0.04 0.01 0.01 0.00
H 3.59 -1.50 -0.49 0.00 0.00 -0.01
H -0.44 -2.79 -0.52 0.04 -0.05 -0.05
H 0.61 -3.32 0.80 0.03 -0.03 -0.03
H 0.83 1.60 1.34 0.09 0.00 -0.10
H -1.05 3.20 1.12 0.00 0.00 0.00
H -2.34 2.93 -0.05 0.00 0.01 0.01
H -2.29 1.97 1.44 0.00 0.00 0.00
H -2.37 0.81 -1.43 0.00 -0.02 0.02
H -1.14 -0.42 -1.22 0.01 0.00 0.01
H -2.36 -0.16 0.04 -0.02 0.02 -0.01
H -0.66 2.55 -1.87 -0.01 0.01 -0.02
H 0.62 1.34 -1.69 0.00 0.00 0.00
H 0.66 2.83 -0.73 0.00 0.00 0.01

CC(=O)N[C@@H](O)C(=O)CC(N)=O:

Energy above the relaxed shape: 11.84 eV

22
positions, forces
C -1.08 1.94 2.34 5.26 1.86 -1.10
C -0.74 1.12 1.07 -7.07 4.99 9.62
O -1.52 0.63 0.43 -11.25 -6.80 -5.60
N 0.31 1.23 0.61 18.76 0.67 -5.65
C 0.98 0.44 -0.75 -16.13 27.40 -4.37
O 1.71 1.52 -1.32 4.29 -3.34 0.40
C 1.56 -0.53 -0.57 10.64 -27.34 2.33
O 2.72 -0.95 -0.93 -2.60 2.77 1.15
C 0.49 -1.88 -0.26 3.16 4.07 5.66
C -0.33 -2.31 -1.34 -2.52 8.78 6.79
N -1.40 -1.55 -1.25 -4.94 -2.95 -6.67
O -0.22 -3.19 -2.00 2.04 -9.54 -7.48
H 0.06 2.48 2.55 -3.45 -1.36 0.41
H -1.40 1.32 3.10 -0.22 -1.21 1.64
H -1.78 2.74 2.24 -0.50 0.31 -0.70
H 1.05 1.82 0.94 0.15 -0.16 0.20
H -0.09 0.78 -1.42 2.23 -2.91 1.70
H 2.59 0.87 -1.37 -1.62 3.25 -0.54
H -0.09 -1.56 0.77 1.05 -0.96 -2.88
H 1.12 -2.66 0.00 1.71 -1.34 0.69
H -2.05 -1.91 -2.10 1.30 1.80 2.90
H -1.61 -0.77 -0.73 -0.29 2.01 1.50

C/C(S)=C\c1ccc(Cl)cc1:

Energy above the relaxed shape: 4.35 eV

20
positions, forces
C -0.90 -2.38 -0.20 -2.52 3.36 -1.29
C -0.89 -1.42 -1.56 -0.06 0.19 3.85
S -1.81 -2.02 -2.87 -0.46 -1.40 -0.34
C -0.49 -0.13 -1.47 1.54 0.06 0.67
C 0.19 0.58 -0.28 -5.10 -1.75 -1.38
C 1.48 0.38 0.03 4.51 1.15 0.27
C 2.02 1.10 1.16 5.97 -6.43 -6.40
C 1.25 1.65 1.99 14.14 2.29 8.31
Cl 1.97 2.53 3.37 0.00 -0.35 -0.01
C 0.14 1.79 1.75 -25.99 3.68 -4.04
C -0.68 1.27 0.58 3.95 0.30 1.80
H -1.97 -2.58 0.14 1.39 0.37 -0.70
H -0.41 -1.83 0.61 0.14 -0.37 -0.40
H -0.47 -3.28 -0.46 1.21 -2.00 -0.25
H -1.62 -1.00 -3.69 0.13 0.62 -0.44
H -0.50 0.49 -2.33 -0.39 0.26 -0.71
H 2.21 -0.11 -0.71 -1.31 0.61 1.40
H 3.08 0.96 1.36 0.01 0.22 -0.12
H -0.63 2.39 2.37 1.85 -0.91 -0.45
H -1.77 1.37 0.45 1.02 0.12 0.24

CC#C[C@@H]1C(=O)NC(=O)[C@H]1[Si](C)(C)C:

Energy above the relaxed shape: 6.58 eV

29
positions, forces
C -1.70 -3.65 -2.39 -3.86 -7.12 1.32
C -1.08 -2.91 -1.45 0.86 2.43 1.67
C -0.72 -2.08 -0.67 1.48 2.74 2.64
C -0.07 -0.95 0.41 1.56 -16.00 -0.74
C -0.62 -1.46 1.72 3.19 -6.16 5.86
O -0.27 -2.63 2.41 -2.04 6.28 -4.03
N -1.18 -0.39 2.32 -1.95 -0.73 2.80
C -1.43 0.61 1.31 0.06 1.12 6.69
O -1.93 1.65 1.64 -0.95 0.43 -1.15
C -0.63 0.19 0.28 -1.54 12.00 -7.60
Si 0.88 1.62 -0.06 -1.29 -1.49 -0.03
C 1.90 0.97 -1.46 1.86 0.09 3.65
C 0.08 3.19 -0.51 4.25 0.92 0.15
C 1.88 1.61 1.51 -1.39 1.53 1.16
H -2.84 -3.74 -2.31 1.53 0.85 -0.19
H -1.42 -3.55 -3.37 0.86 0.40 -2.65
H -1.50 -4.85 -2.06 -0.10 2.69 -1.21
H 0.92 -1.47 0.31 0.06 2.14 0.29
H -1.54 -0.36 3.42 1.07 -0.19 -4.12
H -1.31 0.35 -0.61 1.17 -0.13 0.16
H 2.77 1.61 -1.55 0.20 0.35 -0.35
H 1.43 0.82 -2.30 -2.65 0.44 -4.42
H 2.29 -0.02 -1.39 0.59 -0.84 1.12
H 0.95 3.95 -0.53 -0.79 -0.97 -0.49
H -0.49 3.35 -1.34 -1.20 -0.17 -2.42
H -0.42 3.60 0.25 -2.18 0.96 3.03
H 2.10 0.60 1.71 0.31 -1.39 0.35
H 2.83 2.13 1.45 0.05 0.28 -0.10
H 1.29 2.01 2.42 0.86 -0.46 -1.41

C#C/C=C\OCC(=C)N(C)C:

Energy above the relaxed shape: 2.40 eV

24
positions, forces
C -3.00 1.28 2.72 -1.47 2.83 17.26
C -2.87 1.06 1.65 1.52 -3.24 -18.36
C -2.81 0.84 0.11 -2.96 3.82 4.51
C -2.09 -0.04 -0.45 3.86 -4.91 -0.51
O -1.30 -1.02 0.28 -2.30 3.23 -0.20
C -0.27 -1.62 -0.49 -0.87 -0.94 2.11
C 0.79 -0.72 -0.92 0.57 0.94 -2.55
C 0.87 -0.42 -2.29 -0.35 -1.10 5.10
N 1.68 -0.25 0.03 -0.51 -0.54 -1.01
C 2.64 0.63 -0.49 5.36 -1.70 0.68
C 1.25 0.06 1.37 -0.34 -1.72 -0.01
H -3.03 1.36 3.84 -0.07 0.02 -2.27
H -3.46 1.47 -0.54 0.64 -0.52 0.88
H -2.06 -0.17 -1.51 0.06 -0.03 -0.40
H 0.03 -2.37 0.28 0.44 0.05 -1.01
H -0.83 -2.06 -1.27 0.31 -0.91 -1.41
H 0.25 -0.92 -2.93 -1.29 -0.95 -1.53
H 1.62 0.21 -2.59 1.69 1.62 -1.30
H 3.26 0.09 -1.35 -1.42 1.28 1.53
H 2.36 1.60 -0.76 -0.94 1.39 -0.77
H 3.49 0.81 0.33 -1.74 -0.41 -1.45
H 2.11 0.12 2.00 0.43 0.12 0.34
H 0.71 0.97 1.38 -0.76 1.16 0.31
H 0.61 -0.76 1.72 0.13 0.49 0.07

C[C@@H]1NC(=O)NC1=O:

Energy above the relaxed shape: 0.32 eV

14
positions, forces
C -0.85 1.33 -0.89 0.06 -0.01 -0.02
C -0.66 -0.02 -0.24 0.22 -0.12 0.14
N -0.30 0.04 1.17 0.36 -0.23 -0.31
C 0.83 -0.66 1.47 1.27 -0.78 -0.35
O 1.31 -0.87 2.55 -0.24 0.14 0.05
N 1.41 -1.14 0.24 -7.07 4.10 0.53
C 0.55 -0.76 -0.82 1.50 -0.82 0.24
O 0.75 -0.99 -1.99 -0.26 0.15 0.03
H 0.02 1.96 -0.73 -0.01 -0.01 -0.01
H -1.72 1.83 -0.48 0.00 -0.01 0.01
H -0.99 1.20 -1.96 -0.01 0.01 0.00
H -1.54 -0.65 -0.40 0.03 -0.01 -0.01
H -0.94 0.28 1.90 0.03 -0.03 0.02
H 2.21 -1.60 0.17 4.13 -2.37 -0.33